## Proton affinities, calculated (gas phase, 298.15 K, machine-learned potential, ±0.02 eV)

### C#CC1CC(=O)N(C=C)C1

| ion formed | atom | proton affinity (eV) |
| --- | --- | --- |
| C#CC1CC(=[OH+])N(C=C)C1 | O | 9.162 |

### O=C(CC1CC1)c1cccc(O)c1

| ion formed | atom | proton affinity (eV) |
| --- | --- | --- |
| Oc1cccc(C(=[OH+])CC2CC2)c1 | O | 9.205 |
| O=C(CC1CC1)c1cccc([OH2+])c1 | O | 7.667 |

### CN(C)c1ccc2nc(N(C)C)[nH]c2c1

| ion formed | atom | proton affinity (eV) |
| --- | --- | --- |
| CN(C)c1nc2ccc([NH+](C)C)cc2[nH]1 | N | 10.158 |
| CN(C)c1ccc2nc([NH+](C)C)[nH]c2c1 | N | 9.518 |